**Reaction enthalpies from bond strengths (computed, gas phase, 298.15 K, bond dissociation enthalpies in kcal/mol, from a machine-learned potential, ±0.4 kcal/mol)**

CCCCCl + OO → O + CCC(O)CCl; broken H-C in CCCCCl 97.9, O-O in OO 50.1; formed H-O in O 118.6, C-O in CCC(O)CCl 95.6; ΔH 148.0 - 214.2 = -66.2 kcal/mol

CCCCF + Cl → FCCCCCl + [H][H]; broken C-H in CCCCF 101.5, Cl-H in Cl 103.0; formed C-Cl in FCCCCCl 85.3, H-H in [H][H] 104.1; ΔH 204.5 - 189.4 = 15.1 kcal/mol